# Weakest bonds (computed, isolated molecules, 298.15 K, from a machine-learned potential, ±2 kJ/mol)

molecule	weakest bond	bond dissociation enthalpy (kJ/mol)
O=[N+]([O-])Oc1ccc(C(F)(F)F)cc1	N-O	77.2
CC(=O)OOC(=O)Cc1ccc(F)cc1	O-O	147.0
CCO[N+](=O)[O-]	N-O	175.1